## Reaction enthalpies from bond strengths, calculated (isolated molecules, 298.15 K, bond dissociation enthalpies in kcal/mol, from a machine-learned potential, ±0.6 kcal/mol)

CC(C)(C)C1CN(S)CCO1 + S -> CC(C)(C)S + SN1CCOCC1: ΔH 6.2 kcal/mol
  broken: C-C in CC(C)(C)C1CN(S)CCO1 85.5, S-H in S 90.9
  formed: C-S in CC(C)(C)S 73.0, C-H in SN1CCOCC1 97.2

O=C(O)C1CC([N+](=O)[O-])C(=O)O1 + N -> N[N+](=O)[O-] + O=C1CCC(C(=O)O)O1: ΔH 10.3 kcal/mol
  broken: N-C in O=C(O)C1CC([N+](=O)[O-])C(=O)O1 50.0, N-H in N 107.2
  formed: N-N in N[N+](=O)[O-] 51.5, C-H in O=C1CCC(C(=O)O)O1 95.4